Bond dissociation enthalpies, computed (gas phase, 298.15 K, some bonds left out, machine-learned potential, ±0.02 eV)

**FC(F)(F)c1ccc(C2C=COC=C2)cc1**

bond	radicals formed	bond dissociation enthalpy (eV)
C-H	FC(F)(F)c1ccc([C]2C=COC=C2)cc1 + [H] (hydrogen atom)	2.968
C-C	FC(F)(F)c1cc[c]cc1 + [CH]1C=COC=C1	3.384
C-C	F[C](F)F + [c]1ccc(C2C=COC=C2)cc1	4.810
C-H	FC(F)(F)c1ccc(C2C=[C]OC=C2)cc1 + [H] (hydrogen atom)	4.931
C-H	FC(F)(F)c1ccc(C2[C]=COC=C2)cc1 + [H] (hydrogen atom)	4.934
C-H	FC(F)(F)c1[c]cc(C2C=COC=C2)cc1 + [H] (hydrogen atom)	4.935
C-H	FC(F)(F)c1c[c]c(C2C=COC=C2)cc1 + [H] (hydrogen atom)	4.940
C-F	[F] (fluorine atom) + F[C](F)c1ccc(C2C=COC=C2)cc1	5.177

**FC(F)C1C=COC=C1**

bond	radicals formed	bond dissociation enthalpy (eV)
C-C	F[CH]F + [CH]1C=COC=C1	3.050
C-H	FC(F)[C]1C=COC=C1 + [H] (hydrogen atom)	3.288
C-H	F[C](F)C1C=COC=C1 + [H] (hydrogen atom)	4.450
C-H	FC(F)C1C=[C]OC=C1 + [H] (hydrogen atom)	4.945
C-H	FC(F)C1[C]=COC=C1 + [H] (hydrogen atom)	4.960
C-F	[F] (fluorine atom) + F[CH]C1C=COC=C1	5.295

**Fc1ccc(C2C=COC=C2)cc1**

bond	radicals formed	bond dissociation enthalpy (eV)
C-H	Fc1ccc([C]2C=COC=C2)cc1 + [H] (hydrogen atom)	3.001
C-C	Fc1cc[c]cc1 + [CH]1C=COC=C1	3.392
C-H	Fc1c[c]c(C2C=COC=C2)cc1 + [H] (hydrogen atom)	4.895
C-H	Fc1ccc(C2C=[C]OC=C2)cc1 + [H] (hydrogen atom)	4.927
C-H	Fc1ccc(C2[C]=COC=C2)cc1 + [H] (hydrogen atom)	4.929
C-H	Fc1[c]cc(C2C=COC=C2)cc1 + [H] (hydrogen atom)	4.978
C-F	[F] (fluorine atom) + [c]1ccc(C2C=COC=C2)cc1	5.491

**N#Cc1ccc(C2C=COC=C2)cc1**

bond	radicals formed	bond dissociation enthalpy (eV)
C-H	N#Cc1ccc([C]2C=COC=C2)cc1 + [H] (hydrogen atom)	2.942
C-C	N#Cc1cc[c]cc1 + [CH]1C=COC=C1	3.392
C-H	N#Cc1c[c]c(C2C=COC=C2)cc1 + [H] (hydrogen atom)	4.912
C-H	N#Cc1ccc(C2C=[C]OC=C2)cc1 + [H] (hydrogen atom)	4.933
C-H	N#Cc1ccc(C2[C]=COC=C2)cc1 + [H] (hydrogen atom)	4.936
C-H	N#Cc1[c]cc(C2C=COC=C2)cc1 + [H] (hydrogen atom)	4.950
C-C	[C]#N + [c]1ccc(C2C=COC=C2)cc1	5.820

**NC(=O)C1C=COC=C1**

bond	radicals formed	bond dissociation enthalpy (eV)
C-C	N[C]=O + [CH]1C=COC=C1	2.669
C-H	NC(=O)[C]1C=COC=C1 + [H] (hydrogen atom)	3.024
C-N	[NH2] (amino radical) + O=[C]C1C=COC=C1	4.302
C-H	NC(=O)C1[C]=COC=C1 + [H] (hydrogen atom)	4.913
C-H	NC(=O)C1C=[C]OC=C1 + [H] (hydrogen atom)	4.916
N-H	[NH]C(=O)C1C=COC=C1 + [H] (hydrogen atom)	4.930

**NCC1C=COC=C1**

bond	radicals formed	bond dissociation enthalpy (eV)
C-C	[CH2]N + [CH]1C=COC=C1	2.526
C-H	NC[C]1C=COC=C1 + [H] (hydrogen atom)	3.277
C-N	[NH2] (amino radical) + [CH2]C1C=COC=C1	3.808
C-H	N[CH]C1C=COC=C1 + [H] (hydrogen atom)	4.025
N-H	[NH]CC1C=COC=C1 + [H] (hydrogen atom)	4.366
C-H	NCC1[C]=COC=C1 + [H] (hydrogen atom)	4.902
C-H	NCC1C=[C]OC=C1 + [H] (hydrogen atom)	4.916

**O=C(O)C1C=COC=C1**

bond	radicals formed	bond dissociation enthalpy (eV)
C-C	O=[C]O + [CH]1C=COC=C1	2.840
C-H	O=C(O)[C]1C=COC=C1 + [H] (hydrogen atom)	2.865
C-O	O=[C]C1C=COC=C1 + [OH] (hydroxyl radical)	4.700
C-H	O=C(O)C1C=[C]OC=C1 + [H] (hydrogen atom)	4.941
C-H	O=C(O)C1[C]=COC=C1 + [H] (hydrogen atom)	4.971

**O=CC1C=COC=C1**

bond	radicals formed	bond dissociation enthalpy (eV)
C-C	[CH]=O (formyl radical) + [CH]1C=COC=C1	2.478
C-H	O=C[C]1C=COC=C1 + [H] (hydrogen atom)	2.790
C-H	O=[C]C1C=COC=C1 + [H] (hydrogen atom)	3.869
C-H	O=CC1C=[C]OC=C1 + [H] (hydrogen atom)	4.933
C-H	O=CC1[C]=COC=C1 + [H] (hydrogen atom)	4.936